Enthalpies of isomers (computed, gas phase, 298.15 K)

C8H16O2 (±0.8 kJ/mol):

| isomer | enthalpy above the lowest of these (kJ/mol) |
| --- | --- |
| CCO[C@H]1CCC[C@H]1CO | 0 |
| CCO[C@H]1CCC[C@@H]1CO | 0 |

C7H8O3 (±1.9 kJ/mol):

| isomer | enthalpy above the lowest of these (kJ/mol) |
| --- | --- |
| C=C/C=C/C(=O)OC(C)=O | 0 |
| O=C/C=C/C=C/CC(=O)O | 7 |
| C=C/C=C(\O)C(=O)C(C)=O | 59 |
| O=C/C(=C\C(=O)O)C1CC1 | 61 |
| C#CCC[C@H](C=O)C(=O)O | 94 |
| C#CC/C(O)=C/CC(=O)O | 99 |
| C#CCC(=O)OCC(C)=O | 115 |
| C#CCC(=O)CC(=O)CO | 154 |
| C#C/C=C/C(=O)OCCO | 164 |
| O=CCC(=O)/C=C/[C@H]1CO1 | 170 |
| C#CC[C@H](C(=O)O)[C@H]1CO1 | 186 |
| COOc1ccc(O)cc1 | 248 |

C8H14FNO (±0.9 kJ/mol):

| isomer | enthalpy above the lowest of these (kJ/mol) |
| --- | --- |
| CC(=O)N[C@H]1CCCC[C@H]1F | 0 |
| CC(=O)N[C@H]1CCCC[C@@H]1F | 5 |

C15H13NO2 (±3 kJ/mol):

| isomer | enthalpy above the lowest of these (kJ/mol) |
| --- | --- |
| O=Cc1cccc(NC(=O)Cc2ccccc2)c1 | 0 |
| O=CCC(=O)Nc1cccc(-c2ccccc2)c1 | 6 |
| O=C(/C=C(\O)c1ccncc1)Cc1ccccc1 | 51 |
| N#Cc1ccc([C@@H]2C=C[C@@H](CC(=O)O)C=C2)cc1 | 74 |
| O=C(/C=C\[C@H](O)c1ccncc1)c1ccccc1 | 121 |
| C=C/C=C(\CC(C)=O)C(=O)c1ccc(C#N)cc1 | 150 |
| COC(=O)/C=C/C=C/C=C/c1ccc(C#N)cc1 | 150 |
| Cc1ccc(/C=C/c2ccc([N+](=O)[O-])cc2)cc1 | 307 |

C6H10FNO (±0.8 kJ/mol):

| isomer | enthalpy above the lowest of these (kJ/mol) |
| --- | --- |
| O/N=C(\CF)C1CCC1 | 0 |
| O/N=C(/CF)C1CCC1 | 2 |

C13H17N3O7 (±1.4 kJ/mol):

| isomer | enthalpy above the lowest of these (kJ/mol) |
| --- | --- |
| COC(=O)[C@H]1C(NC(=O)c2nonc2CCCO)[C@@H]1C(=O)OC | 0 |
| COC(=O)[C@H]1[C@@H](NC(=O)c2nonc2CCCO)[C@H]1C(=O)OC | 14 |
| COC(=O)[C@H]1[C@H](NC(=O)c2nonc2CCCO)[C@H]1C(=O)OC | 19 |